One bond to hydrogen stretched or pressed, calculated positions (bohr) and forces (hartree/bohr, ±0.00018). Atoms in the order of the SMILES, hydrogens last

| molecule | bond | relaxed length (bohr) | length (bohr) | force on H, away from its neighbour (hartree/bohr) | energy above the relaxed shape (hartree) |
| --- | --- | --- | --- | --- | --- |
| c1csc([C@H]2C=C[C@H](c3ccncc3)C=C2)c1 | C14–H27 | 2.045 | 2.659 | -0.0925 | 0.0383 |

**c1csc([C@H]2C=C[C@H](c3ccncc3)C=C2)c1**

30
positions, forces
C 8.095 4.290 -3.706 -0.0002 -0.0005 0.0002
C 6.988 6.167 -2.329 0.0000 0.0004 0.0000
S 4.251 5.167 -0.920 -0.0001 0.0001 0.0002
C 4.555 2.179 -2.170 -0.0001 -0.0006 -0.0002
C 2.622 0.156 -1.637 -0.0002 -0.0001 -0.0001
C 2.517 -0.456 1.134 0.0008 0.0000 -0.0002
C 0.427 -0.315 2.529 -0.0010 0.0001 0.0004
C -2.119 0.418 1.508 0.0008 0.0009 0.0001
C -4.037 -1.646 2.021 0.0065 -0.0012 -0.0044
C -6.145 -1.237 3.531 -0.0011 -0.0019 -0.0001
C -7.840 -3.208 3.931 -0.0004 0.0003 0.0005
N -7.571 -5.510 2.944 0.0009 0.0019 0.0001
C -5.535 -5.889 1.494 0.0038 -0.0047 -0.0042
C -3.742 -4.048 0.985 0.0622 -0.0159 -0.0460
C -2.019 1.016 -1.265 0.0001 0.0002 0.0000
C 0.072 0.879 -2.661 0.0001 0.0000 0.0001
C 6.692 1.997 -3.611 0.0001 0.0003 0.0000
H 9.835 4.527 -4.739 0.0003 0.0001 -0.0002
H 7.627 8.081 -2.069 0.0001 -0.0001 0.0000
H 3.292 -1.517 -2.659 -0.0001 0.0001 0.0002
H 4.287 -0.997 2.009 -0.0001 0.0001 0.0000
H 0.510 -0.770 4.524 0.0000 0.0000 -0.0002
H -2.772 2.103 2.519 0.0000 -0.0001 0.0000
H -6.477 0.589 4.388 0.0003 0.0003 -0.0001
H -9.492 -2.921 5.103 0.0001 0.0000 -0.0001
H -5.339 -7.766 0.704 -0.0001 0.0002 0.0002
H -1.651 -4.600 -0.562 -0.0725 0.0199 0.0539
H -3.784 1.568 -2.141 0.0000 -0.0001 0.0000
H -0.004 1.345 -4.652 0.0000 0.0001 0.0000
H 7.235 0.277 -4.566 0.0000 0.0000 0.0000